**Conformers of CC(C)(C)c1n[nH]cc1[C@@](O)(/C=N\O)OC(F)(F)F, computed (isolated molecules, atoms numbered as in the SMILES, hydrogens last, ±0.1 kcal/mol)**

{"conformer": "1", "shape": "C1-C2-C5-N6 97°; C8-C9-C10-O11 -13°; C9-C10-O11-H31 170°; C9-C10-C12-N13 -168°; C12-N13-O14-H33 179°; hydrogen bond O11-H···O14 1.91 Å", "relative_energy_kcal_per_mol": 0.00}
{"conformer": "2", "shape": "C1-C2-C5-N6 99°; C8-C9-C10-O11 -19°; C9-C10-O11-H31 158°; C9-C10-C12-N13 -148°; C12-N13-O14-H33 179°; hydrogen bond O11-H···O14 1.82 Å", "relative_energy_kcal_per_mol": 1.56}
{"conformer": "3", "shape": "C1-C2-C5-N6 -14°; C8-C9-C10-O11 -145°; C9-C10-O11-H31 174°; C9-C10-C12-N13 -171°; C12-N13-O14-H33 178°; hydrogen bond O11-H···O14 1.89 Å", "relative_energy_kcal_per_mol": 2.17}
{"conformer": "4", "shape": "C1-C2-C5-N6 92°; C8-C9-C10-O11 112°; C9-C10-O11-H31 156°; C9-C10-C12-N13 -138°; C12-N13-O14-H33 -178°; hydrogen bond O11-H···O14 1.87 Å", "relative_energy_kcal_per_mol": 2.32}
{"conformer": "5", "shape": "C1-C2-C5-N6 91°; C8-C9-C10-O11 -12°; C9-C10-O11-H31 85°; C9-C10-C12-N13 -76°; C12-N13-O14-H33 -178°; hydrogen bond O11-H···O14 1.90 Å", "relative_energy_kcal_per_mol": 3.01}